**Bonds broken and formed (computed, isolated molecules, 298.15 K, bond dissociation enthalpies in kJ/mol, ±2 kJ/mol)**

CC(C)(C)c1nc(C(=O)O)cs1 + ammonia, N → CC(C)(C)c1nc(C(=O)O)c(N)s1 + hydrogen, [H][H]; broken C-H in CC(C)(C)c1nc(C(=O)O)cs1 504, N-H in ammonia, N 449; formed C-N in CC(C)(C)c1nc(C(=O)O)c(N)s1 477, H-H in hydrogen, [H][H] 435; ΔH 953 - 912 = 41 kJ/mol